## Calculated conformers of NC(=O)N(N)c1cnns1 (gas phase, atoms numbered as in the SMILES, hydrogens last, ±0.004 eV)

conformer: shape | ΔE (eV)
1: H11-N1-C2-O3 -10°; N1-C2-N4-N5 -3°; C2-N4-N5-H13 -122°; C2-N4-C6-C7 -180° | 0.000
2: H11-N1-C2-O3 171°; N1-C2-N4-N5 3°; C2-N4-N5-H13 -120°; C2-N4-C6-C7 1° | 0.133
3: H11-N1-C2-O3 14°; N1-C2-N4-N5 -1°; C2-N4-N5-H13 69°; C2-N4-C6-C7 179° | 0.205
4: H11-N1-C2-O3 -13°; N1-C2-N4-N5 -170°; C2-N4-N5-H13 -76°; C2-N4-C6-C7 28° | 0.221
5: H11-N1-C2-O3 -155°; N1-C2-N4-N5 2°; C2-N4-N5-H13 -71°; C2-N4-C6-C7 5° | 0.281

15
NC(=O)N(N)c1cnns1 conformer 1, 0.000 eV
N 1.4773 1.3480 1.7582
C 0.3004 0.7865 1.4042
O -0.7008 0.7696 2.0945
N 0.2981 0.1701 0.1555
N 1.4494 0.2305 -0.6378
C -0.8310 -0.4762 -0.3123
C -0.9552 -1.1212 -1.5204
N -2.1831 -1.6727 -1.7306
N -3.0053 -1.4897 -0.7587
S -2.3211 -0.6125 0.5041
H 1.4703 1.9102 2.5866
H 2.2113 1.4309 1.0811
H 1.2142 0.6644 -1.5233
H 1.7744 -0.7120 -0.8212
H -0.1989 -1.2259 -2.2799

15
NC(=O)N(N)c1cnns1 conformer 2, 0.133 eV
N -0.0175 -2.5637 -0.3234
C 0.1032 -1.2822 -0.7440
O 0.3090 -0.9477 -1.8900
N -0.0611 -0.3307 0.2737
N -0.2550 -0.7875 1.5849
C -0.0113 1.0303 0.0241
C 0.1761 1.7386 -1.1439
N 0.1585 3.0873 -0.9651
N -0.0251 3.4843 0.2391
S -0.2002 2.1607 1.2901
H -0.0586 -2.7671 0.6565
H 0.2237 -3.2703 -0.9906
H -1.1472 -0.4513 1.9297
H 0.4802 -0.4205 2.1787
H 0.3252 1.3198 -2.1199

15
NC(=O)N(N)c1cnns1 conformer 3, 0.205 eV
N -0.0923 -1.1406 2.3032
C 0.2560 -0.0859 1.5008
O 0.8642 0.8855 1.9024
N -0.0824 -0.2186 0.1646
N -0.7186 -1.3470 -0.3608
C 0.2795 0.7590 -0.7555
C 0.0288 0.7334 -2.1052
N 0.4873 1.8284 -2.7700
N 1.0720 2.6916 -2.0138
S 1.1040 2.2072 -0.4040
H 0.0081 -0.9395 3.2822
H -0.8617 -1.7310 2.0503
H -1.6714 -1.4081 -0.0282
H -0.1994 -2.1822 -0.1270
H -0.4741 -0.0523 -2.6390

15
NC(=O)N(N)c1cnns1 conformer 4, 0.221 eV
N 0.8161 1.6161 -0.9157
C -0.4089 1.0404 -1.1130
O -1.2230 1.4441 -1.9161
N -0.7094 -0.0609 -0.3097
N -1.8607 -0.8031 -0.6407
C 0.0959 -0.6501 0.6479
C 1.0925 -0.1304 1.4427
N 1.6635 -1.0447 2.2782
N 1.1621 -2.2244 2.1934
S -0.0712 -2.2997 1.0472
H 1.0483 2.2749 -1.6388
H 1.5727 1.0367 -0.5952
H -2.6672 -0.2754 -0.3250
H -1.9222 -0.8191 -1.6529
H 1.4114 0.8956 1.4977